Computed geometry (isolated molecules, Å, at the energy minimum):

21
C7H9NO4
O 1.89 0.69 -0.93
O -2.62 -0.27 0.60
H -4.58 1.43 0.81
O -2.59 1.92 1.11
C 4.41 -2.18 0.28
C 3.66 -1.95 -0.64
C 1.13 -0.25 -0.88
O 1.41 -1.50 -1.31
H -3.95 1.08 2.43
H -0.70 -1.02 -0.34
C 2.76 -1.68 -1.75
H -0.67 1.82 -0.61
H -4.22 2.77 1.93
H 3.08 -0.79 -2.30
C -3.93 1.78 1.60
N -0.13 -0.19 -0.39
C -0.65 1.04 0.14
H -0.04 1.41 0.97
C -2.05 0.80 0.63
H 5.06 -2.38 1.08
H 2.72 -2.53 -2.43
SMILES: C#CCOC(=O)NCC(=O)OC

19
C5H12ClN
H -0.49 -1.95 0.62
Cl 2.72 0.75 1.90
C -1.67 0.89 -0.65
H 0.48 0.28 2.42
H 1.29 -1.07 1.58
N -0.88 0.08 0.25
C -1.07 -1.33 -0.05
C 0.52 0.50 0.28
H -2.12 -1.58 0.09
H -2.72 0.63 -0.54
H -0.81 -1.59 -1.09
H 2.34 0.56 -0.88
H -1.56 1.95 -0.40
H 0.50 1.59 0.34
H -1.40 0.76 -1.71
H 0.88 0.41 -1.85
H 1.50 -0.99 -0.96
C 1.13 0.01 1.59
C 1.36 0.10 -0.93
SMILES: C[C@H](CCl)N(C)C